Computed geometry of CSc1cc(Cl)c(NN)cn1, C6H8ClN3S (isolated molecules, Å, at the energy minimum)

Rotational constants (GHz): 1.427, 0.498, 0.371

19
CSc1cc(Cl)c(NN)cn1 C6H8ClN3S
H 1.7732 -0.8584 0.2763
Cl -0.3647 2.6331 -2.3252
H 3.2783 0.8714 0.0119
S -2.8784 -0.6591 1.1243
C -1.4715 0.9189 -0.5704
H 3.5715 -0.1577 -1.2314
N -0.2475 -0.7484 0.6315
H -1.8259 -2.7851 1.5001
N 2.0715 1.0856 -1.5742
C 0.8670 -0.3281 0.0177
C -2.2677 -2.0173 2.1273
N 3.3234 0.7942 -0.9997
H -3.1377 -2.4115 2.6470
C -0.3164 1.3308 -1.1910
H -2.4134 1.4022 -0.7857
C 0.9112 0.7076 -0.9115
C -1.3884 -0.1403 0.3438
H -1.5326 -1.6633 2.8428
H 2.0484 2.0255 -1.9335